# Isomers, computed (isolated molecules, 298.15 K, from a machine-learned potential, ±0.8 kJ/mol)

## C8H14O2

isomer,ΔH relative to the lowest isomer listed (kJ/mol)
COC/C=C/C=C/CCO,0.0
COC/C=C/C=C\CCO,5.1
COC/C=C\C=C\CCO,6.8
COC/C=C\C=C/CCO,12.0

## C5H5N5O4S2

isomer,ΔH relative to the lowest isomer listed (kJ/mol)
NS(=O)(=O)c1nsnc1/C(C#CNO)=N/O,0.0
NS(=O)(=O)c1nsnc1/C(C#CNO)=N\O,11.0

## C8H15NS

isomer,ΔH relative to the lowest isomer listed (kJ/mol)
C1CNC[C@H]2SCC[C@H]2C1,0.0
C1CNC[C@H]2SCC[C@@H]2C1,4.0

## C9H8O

isomer,ΔH relative to the lowest isomer listed (kJ/mol)
C#C/C(=C\C=C)C(=O)C=C,0.0
C#C/C(=C/C=C)C(=O)C=C,12.2